Reaction thermochemistry, calculated (isolated molecules, 298.15 K, machine-learned potential, ±0.7 kcal/mol):

reaction	type	ΔH (kcal/mol)	ΔG (kcal/mol)	log10 K
C#CCCOC(C)=N + [H][H] (hydrogen) -> C#CCCOC(C)N	hydrogenation of the C=N bond	-13.4	-4.9	3.6
C#CCCOC(C)=N + [H][H] (hydrogen) -> C=CCCOC(C)=N	hydrogenation of the C#C bond to C=C	-40.2	-31.5	23.1
C#CCCOC(C)=N + ClCl (chlorine) -> C#CCC(Cl)OC(C)=N + Cl (hydrogen chloride)	chlorination of a saturated carbon	-29.0	-28.4	20.8
C#CCCOC(C)=N + C (methane) -> C#C (acetylene) + CCCOC(C)=N	exchange of groups with methane	6.5	6.3	-4.6
C#CCCOC(C)=N + ClCl (chlorine) -> C#CC(Cl)COC(C)=N + Cl (hydrogen chloride)	chlorination of a saturated carbon	-26.4	-25.6	18.8
C#CCCOC(C)=N + C (methane) -> C#CCC (ethylacetylene) + COC(C)=N	exchange of groups with methane	4.8	2.7	-2.0
C#CCOC(=N)CSC + C (methane) -> C#CCOC(C)=N + CSC (dimethyl sulfide)	exchange of groups with methane	3.3	0.9	-0.7
C#CCOC(=N)CSC + C (methane) -> C#C (acetylene) + CCOC(=N)CSC	exchange of groups with methane	2.7	2.8	-2.0
C#CCOC(=N)CSC + ClCl (chlorine) -> C#CCOC(=N)C(Cl)SC + Cl (hydrogen chloride)	chlorination of a saturated carbon	-25.7	-25.1	18.4
C#CCOC(=N)CSC + [H][H] (hydrogen) -> C=CCOC(=N)CSC	hydrogenation of the C#C bond to C=C	-42.7	-33.7	24.7
C#CCOC(=N)CSC + OO (hydrogen peroxide) -> C#CCOC(=N)CS(C)=O + O (water)	oxidation of the sulfur atom with hydrogen peroxide	-51.2	-49.5	36.3
C#CCOC(=N)CSC + [H][H] (hydrogen) -> C#CCOC(N)CSC	hydrogenation of the C=N bond	-12.1	-3.3	2.4
C#CCOC(=N)CSC + ClCl (chlorine) -> C#CCOC(=N)CSCCl + Cl (hydrogen chloride)	chlorination of a saturated carbon	-26.5	-25.4	18.6
C#CCOC(=N)Cc1ccc(Cl)cc1 + ClCl (chlorine) -> C#CC(Cl)OC(=N)Cc1ccc(Cl)cc1 + Cl (hydrogen chloride)	chlorination of a saturated carbon	-30.2	-29.6	21.7
C#CCOC(=N)Cc1ccc(Cl)cc1 + ClCl (chlorine) -> C#CCOC(=N)Cc1ccc(Cl)c(Cl)c1 + Cl (hydrogen chloride)	chlorination of the aromatic ring	-30.2	-29.6	21.7
C#CCOC(=N)Cc1ccc(Cl)cc1 + C (methane) -> C#CCOC(C)=N + Cc1ccc(Cl)cc1	exchange of groups with methane	-0.6	-4.4	3.3
C#CCOC(=N)Cc1ccc(Cl)cc1 + [H][H] (hydrogen) -> C=CCOC(=N)Cc1ccc(Cl)cc1	hydrogenation of the C#C bond to C=C	-45.8	-37.2	27.3
C#CCOC(=N)Cc1ccc(Cl)cc1 + [H][H] (hydrogen) -> C#CCOC(N)Cc1ccc(Cl)cc1	hydrogenation of the C=N bond	-17.2	-8.8	6.5
C#CCOC(=N)Cc1ccc(Cl)cc1 + C (methane) -> C#C (acetylene) + CCOC(=N)Cc1ccc(Cl)cc1	exchange of groups with methane	-0.4	-0.7	0.5
C#CCOC(=N)Cc1ccc(Cl)cc1 + ClCl (chlorine) -> C#CCOC(=N)C(Cl)c1ccc(Cl)cc1 + Cl (hydrogen chloride)	chlorination of a saturated carbon	-29.5	-29.0	21.2
C#CCOC(=N)Cc1ccc(Cl)cc1 + O[N+](=O)[O-] (nitric acid) -> C#CCOC(=N)Cc1ccc(Cl)cc1[N+](=O)[O-] + O (water)	nitration of the aromatic ring with nitric acid	-28.8	-26.9	19.7
C=C(C)CC(=N)OCc1ccc(C)cc1 + [H][H] (hydrogen) -> C=C(C)CC(N)OCc1ccc(C)cc1	hydrogenation of the C=N bond	-12.4	-3.7	2.7
C=C(C)CC(=N)OCc1ccc(C)cc1 + C (methane) -> C=C(C)CC(=N)OC + Cc1ccc(C)cc1	exchange of groups with methane	4.1	0.9	-0.6
C=C(C)CC(=N)OCc1ccc(C)cc1 + Cl (hydrogen chloride) -> Cc1ccc(COC(=N)CC(C)CCl)cc1	addition of hydrogen chloride to the C=C bond	-12.4	-1.4	1.0
C=C(C)CC(=N)OCc1ccc(C)cc1 + C=CC=C (1,3-butadiene) -> Cc1ccc(COC(=N)CC2(C)CC=CCC2)cc1	Diels-Alder reaction with 1,3-butadiene	-37.8	-22.0	16.1
C=C(C)CC(=N)OCc1ccc(C)cc1 + Cl (hydrogen chloride) -> Cc1ccc(COC(=N)CC(C)(C)Cl)cc1	addition of hydrogen chloride to the C=C bond	-17.4	-5.4	4.0
C=C(C)CC(=N)OCc1ccc(C)cc1 + Br (hydrogen bromide) -> Cc1ccc(COC(=N)CC(C)(C)Br)cc1	addition of hydrogen bromide to the C=C bond	-16.1	-4.3	3.2
C=C(C)CC(=N)OCc1ccc(C)cc1 + ClCl (chlorine) -> C=C(C)CC(=N)OCc1ccc(C)c(Cl)c1 + Cl (hydrogen chloride)	chlorination of the aromatic ring	-30.6	-29.1	21.4
C=C(C)CC(=N)OCc1ccc(C)cc1 + Br (hydrogen bromide) -> Cc1ccc(COC(=N)CC(C)CBr)cc1	addition of hydrogen bromide to the C=C bond	-17.5	-5.5	4.0
C=C(C)COC(=N)CC#CC + C=CC=C (1,3-butadiene) -> CC#CCC(=N)OCC1(C)CC=CCC1	Diels-Alder reaction with 1,3-butadiene	-39.6	-23.9	17.6
C=C(C)COC(=N)CC#CC + ClCl (chlorine) -> C=C(CCl)COC(=N)CC#CC + Cl (hydrogen chloride)	chlorination of a saturated carbon	-27.5	-26.5	19.4
C=C(C)COC(=N)CC#CC + [H][H] (hydrogen) -> CC#CCC(=N)OCC(C)C	hydrogenation of the C=C bond	-29.6	-20.8	15.2
C=C(C)COC(=N)CC#CC + Cl (hydrogen chloride) -> CC#CCC(=N)OCC(C)CCl	addition of hydrogen chloride to the C=C bond	-13.7	-2.3	1.7
C=C(C)COC(=N)CC#CC + BrBr (bromine) -> CC#CCC(=N)OCC(C)(Br)CBr	addition of bromine to the C=C bond	-30.0	-17.6	12.9
C=C(C)COC(=N)CC#CC + Br (hydrogen bromide) -> CC#CCC(=N)OCC(C)CBr	addition of hydrogen bromide to the C=C bond	-16.2	-5.1	3.7
C=C(C)COC(=N)CC#CC + [H][H] (hydrogen) -> C=C(C)COC(N)CC#CC	hydrogenation of the C=N bond	-12.6	-3.7	2.7
C=C(C)COC(=N)CC#CC + Cl (hydrogen chloride) -> CC#CCC(=N)OCC(C)(C)Cl	addition of hydrogen chloride to the C=C bond	-18.1	-6.8	5.0
C=C(C)COC(=N)Cc1ccc(F)cc1 + Br (hydrogen bromide) -> CC(C)(Br)COC(=N)Cc1ccc(F)cc1	addition of hydrogen bromide to the C=C bond	-19.7	-8.1	6.0
C=C(C)COC(=N)Cc1ccc(F)cc1 + C (methane) -> C=C(C)COC(C)=N + Cc1ccc(F)cc1	exchange of groups with methane	2.8	-0.8	0.6
C=C(C)COC(=N)Cc1ccc(F)cc1 + ClCl (chlorine) -> C=C(C)C(Cl)OC(=N)Cc1ccc(F)cc1 + Cl (hydrogen chloride)	chlorination of a saturated carbon	-30.8	-30.0	22.0
C=C(C)COC(=N)Cc1ccc(F)cc1 + ClCl (chlorine) -> C=C(C)COC(=N)Cc1ccc(F)c(Cl)c1 + Cl (hydrogen chloride)	chlorination of the aromatic ring	-26.5	-25.7	18.9
C=C(C)COC(=N)Cc1ccc(F)cc1 + Cl (hydrogen chloride) -> CC(C)(Cl)COC(=N)Cc1ccc(F)cc1	addition of hydrogen chloride to the C=C bond	-18.1	-6.7	4.9
C=C(C)COC(=N)Cc1ccc(F)cc1 + O[N+](=O)[O-] (nitric acid) -> C=C(C)COC(=N)Cc1ccc(F)cc1[N+](=O)[O-] + O (water)	nitration of the aromatic ring with nitric acid	-26.0	-23.8	17.4
C=C(C)COC(=N)Cc1ccc(F)cc1 + O[N+](=O)[O-] (nitric acid) -> C=C(C)COC(=N)Cc1ccc(F)c([N+](=O)[O-])c1 + O (water)	nitration of the aromatic ring with nitric acid	-22.8	-20.9	15.4
C=C(C)COC(=N)Cc1ccc(F)cc1 + O (water) -> CC(CO)COC(=N)Cc1ccc(F)cc1	addition of water to the C=C bond	-11.5	1.3	-0.9
C=CCC(=N)OCC#N + Cl (hydrogen chloride) -> N#CCOC(=N)CCCCl	addition of hydrogen chloride to the C=C bond	-15.8	-4.5	3.3
C=CCC(=N)OCC#N + Br (hydrogen bromide) -> CC(Br)CC(=N)OCC#N	addition of hydrogen bromide to the C=C bond	-18.9	-7.7	5.7
C=CCC(=N)OCC#N + Br (hydrogen bromide) -> N#CCOC(=N)CCCBr	addition of hydrogen bromide to the C=C bond	-17.4	-6.0	4.4
C=CCC(=N)OCC#N + ClCl (chlorine) -> C=CC(Cl)C(=N)OCC#N + Cl (hydrogen chloride)	chlorination of a saturated carbon	-26.2	-25.3	18.6
C=CCC(=N)OCC#N + O (water) -> CC(O)CC(=N)OCC#N	addition of water to the C=C bond	-12.3	-0.4	0.3
C=CCC(=N)OCC#N + BrBr (bromine) -> N#CCOC(=N)CC(Br)CBr	addition of bromine to the C=C bond	-28.6	-16.7	12.2
C=CCC(=N)OCC#N + Cl (hydrogen chloride) -> CC(Cl)CC(=N)OCC#N	addition of hydrogen chloride to the C=C bond	-17.0	-5.8	4.2
C=CCC(=N)OCC#N + [H][H] (hydrogen) -> C=CCC(N)OCC#N	hydrogenation of the C=N bond	-13.9	-5.0	3.7
C=CCC(=N)OCP(C)C + BrBr (bromine) -> CP(C)COC(=N)CC(Br)CBr	addition of bromine to the C=C bond	-27.9	-15.7	11.5
C=CCC(=N)OCP(C)C + C (methane) -> C=C (ethylene) + CCC(=N)OCP(C)C	exchange of groups with methane	5.3	4.3	-3.2
C=CCC(=N)OCP(C)C + ClCl (chlorine) -> C=CC(Cl)C(=N)OCP(C)C + Cl (hydrogen chloride)	chlorination of a saturated carbon	-27.4	-26.5	19.4
C=CCC(=N)OCP(C)C + [H][H] (hydrogen) -> C=CCC(N)OCP(C)C	hydrogenation of the C=N bond	-13.6	-4.6	3.3
C=CCC(=N)OCP(C)C + Cl (hydrogen chloride) -> CC(Cl)CC(=N)OCP(C)C	addition of hydrogen chloride to the C=C bond	-17.4	-6.2	4.6
C=CCC(=N)OCP(C)C + Br (hydrogen bromide) -> CC(Br)CC(=N)OCP(C)C	addition of hydrogen bromide to the C=C bond	-19.3	-8.0	5.8
C=CCC(=N)OCP(C)C + Cl (hydrogen chloride) -> CP(C)COC(=N)CCCCl	addition of hydrogen chloride to the C=C bond	-14.7	-3.5	2.6
C=CCC(=N)OCP(C)C + Br (hydrogen bromide) -> CP(C)COC(=N)CCCBr	addition of hydrogen bromide to the C=C bond	-17.3	-5.5	4.0
C=CCC(=N)OCc1ccccc1 + O[N+](=O)[O-] (nitric acid) -> C=CCC(=N)OCc1ccccc1[N+](=O)[O-] + O (water)	nitration of the aromatic ring with nitric acid	-28.4	-26.7	19.6
C=CCC(=N)OCc1ccccc1 + ClCl (chlorine) -> C=CCC(=N)OCc1ccc(Cl)cc1 + Cl (hydrogen chloride)	chlorination of the aromatic ring	-29.3	-29.1	21.3
C=CCC(=N)OCc1ccccc1 + ClCl (chlorine) -> C=CCC(=N)OC(Cl)c1ccccc1 + Cl (hydrogen chloride)	chlorination of a saturated carbon	-30.2	-29.8	21.9
C=CCC(=N)OCc1ccccc1 + Cl (hydrogen chloride) -> CC(Cl)CC(=N)OCc1ccccc1	addition of hydrogen chloride to the C=C bond	-17.3	-6.5	4.8
C=CCC(=N)OCc1ccccc1 + O (water) -> N=C(CCCO)OCc1ccccc1	addition of water to the C=C bond	-8.0	3.5	-2.6
C=CCC(=N)OCc1ccccc1 + BrBr (bromine) -> N=C(CC(Br)CBr)OCc1ccccc1	addition of bromine to the C=C bond	-29.7	-17.1	12.5
C=CCC(=N)OCc1ccccc1 + O (water) -> CC(O)CC(=N)OCc1ccccc1	addition of water to the C=C bond	-14.1	-2.2	1.6
C=CCC(=N)OCc1ccccc1 + C (methane) -> C=CCC (1-butene) + N=COCc1ccccc1	exchange of groups with methane	8.7	6.4	-4.7
C=CCCC(=N)OC + Cl (hydrogen chloride) -> COC(=N)CCC(C)Cl	addition of hydrogen chloride to the C=C bond	-19.0	-7.8	5.7
C=CCCC(=N)OC + C (methane) -> C=CCCC + COC=N	exchange of groups with methane	8.0	5.9	-4.3
C=CCCC(=N)OC + ClCl (chlorine) -> C=CC(Cl)CC(=N)OC + Cl (hydrogen chloride)	chlorination of a saturated carbon	-30.1	-29.5	21.6
C=CCCC(=N)OC + O (water) -> COC(=N)CCCCO	addition of water to the C=C bond	-9.8	2.8	-2.0
C=CCCC(=N)OC + [H][H] (hydrogen) -> CCCCC(=N)OC	hydrogenation of the C=C bond	-30.4	-21.7	15.9
C=CCCC(=N)OC + Cl (hydrogen chloride) -> COC(=N)CCCCCl	addition of hydrogen chloride to the C=C bond	-14.8	-3.8	2.8
C=CCCC(=N)OC + [H][H] (hydrogen) -> C=CCCC(N)OC	hydrogenation of the C=N bond	-12.2	-4.0	2.9
C=CCCC(=N)OC + C=CC=C (1,3-butadiene) -> COC(=N)CCC1CC=CCC1	Diels-Alder reaction with 1,3-butadiene	-39.8	-24.6	18.0
C=CCCC(=N)OCC(=O)O + C (methane) -> C=C (ethylene) + CCCC(=N)OCC(=O)O	exchange of groups with methane	4.3	3.8	-2.8
C=CCCC(=N)OCC(=O)O -> C=CCCC(=N)OC + O=C=O (carbon dioxide)	loss of carbon dioxide	-7.1	-17.9	13.1
C=CCCC(=N)OCC(=O)O + Br (hydrogen bromide) -> CC(Br)CCC(=N)OCC(=O)O	addition of hydrogen bromide to the C=C bond	-17.8	-6.7	4.9
C=CCCC(=N)OCC(=O)O + CN (methylamine) -> C=CCCC(=N)OCC(=O)NC + O (water)	condensation of the acid with methylamine	-9.1	-7.9	5.8
C=CCCC(=N)OCC(=O)O + CO (methanol) -> C=CCCC(=N)OCC(=O)OC + O (water)	esterification with methanol	-4.6	-3.2	2.4
C=CCCC(=N)OCC(=O)O + C=CC=C (1,3-butadiene) -> N=C(CCC1CC=CCC1)OCC(=O)O	Diels-Alder reaction with 1,3-butadiene	-39.1	-23.2	17.0
C=CCCC(=N)OCC(=O)O + Cl (hydrogen chloride) -> N=C(CCCCCl)OCC(=O)O	addition of hydrogen chloride to the C=C bond	-15.1	-3.5	2.6
C=CCCC(=N)OCC(=O)O + BrBr (bromine) -> N=C(CCC(Br)CBr)OCC(=O)O	addition of bromine to the C=C bond	-27.1	-15.0	11.0
C=CCCC(=N)OCOC + O (water) -> COCOC(=N)CCC(C)O	addition of water to the C=C bond	-11.7	-0.3	0.3
C=CCCC(=N)OCOC + Br (hydrogen bromide) -> COCOC(=N)CCCCBr	addition of hydrogen bromide to the C=C bond	-16.7	-5.9	4.3
C=CCCC(=N)OCOC + BrBr (bromine) -> COCOC(=N)CCC(Br)CBr	addition of bromine to the C=C bond	-28.7	-16.0	11.7
C=CCCC(=N)OCOC + ClCl (chlorine) -> C=CCCC(=N)OC(Cl)OC + Cl (hydrogen chloride)	chlorination of a saturated carbon	-31.8	-31.2	22.9
C=CCCC(=N)OCOC + [H][H] (hydrogen) -> C=CCCC(N)OCOC	hydrogenation of the C=N bond	-16.0	-7.3	5.4
C=CCCC(=N)OCOC + [H][H] (hydrogen) -> CCCCC(=N)OCOC	hydrogenation of the C=C bond	-30.1	-21.1	15.5
C=CCCC(=N)OCOC + Br (hydrogen bromide) -> COCOC(=N)CCC(C)Br	addition of hydrogen bromide to the C=C bond	-20.7	-9.3	6.8
C=CCCC(=N)OCOC + Cl (hydrogen chloride) -> COCOC(=N)CCC(C)Cl	addition of hydrogen chloride to the C=C bond	-18.9	-7.6	5.6